Computed enthalpies of homolysis (gas phase, 298.15 K, from a machine-learned potential, ±0.5 kcal/mol)

[N-]=[N+]=NCCN:

bond	radicals formed	enthalpy of homolysis (kcal/mol)
N-H	[N-]=[N+]=NCC[NH] + [H]	100.4
C-H	[N-]=[N+]=N[CH]CN + [H]	91.6
C-H	[N-]=[N+]=NC[CH]N + [H]	91.4
C-N	[CH2]CN=[N+]=[N-] + [NH2]	87.3
C-C	[CH2]N=[N+]=[N-] + [CH2]N	75.1
C-N	[N]=[N+]=[N-] + [CH2]CN	73.4

CCCC(=O)NCOC(C)=O:

bond	radicals formed	enthalpy of homolysis (kcal/mol)
N-H	CCCC(=O)[N]COC(C)=O + [H]	110.7
C-H	[CH2]CCC(=O)NCOC(C)=O + [H]	101.8
C-O	CCCC(=O)NC[O] + C[C]=O	100.9
C-H	C[CH]CC(=O)NCOC(C)=O + [H]	99.8
C-N	CCCC([NH])=O + [CH2]OC(C)=O	99.4
C-N	CCC[C]=O + CC(=O)OC[NH]	98.8
C-H	[CH2]C(=O)OCNC(=O)CCC + [H]	98.5
C-H	CCCC(=O)N[CH]OC(C)=O + [H]	98.1
C-C	CCCC(=O)NCO[C]=O + [CH3]	95.0
C-H	CC[CH]C(=O)NCOC(C)=O + [H]	94.2
C-C	[CH3] + [CH2]CC(=O)NCOC(C)=O	90.0
C-C	[CH2]CC + CC(=O)OCN[C]=O	88.8
C-O	[CH2]NC(=O)CCC + CC([O])=O	86.2
C-C	[CH2]C + [CH2]C(=O)NCOC(C)=O	85.7

NCCNC(=O)C(N)C=O:

bond	radicals formed	enthalpy of homolysis (kcal/mol)
N-H	NCC[N]C(=O)C(N)C=O + [H]	109.5
C-N	[CH2]CN + [NH]C(=O)C(N)C=O	102.6
N-H	[NH]C(C=O)C(=O)NCCN + [H]	102.0
C-N	[NH]CCN + NC([C]=O)C=O	101.7
N-H	[NH]CCNC(=O)C(N)C=O + [H]	99.6
C-H	NC[CH]NC(=O)C(N)C=O + [H]	94.3
C-H	NCCNC(=O)C(N)[C]=O + [H]	92.9
C-H	N[CH]CNC(=O)C(N)C=O + [H]	90.6
C-N	[NH2] + [CH2]CNC(=O)C(N)C=O	87.0
C-N	NCCNC(=O)[CH]C=O + [NH2]	79.9
C-H	NCCNC(=O)[C](N)C=O + [H]	77.2
C-C	[CH2]N + [CH2]NC(=O)C(N)C=O	76.5
C-C	N[CH]C(=O)NCCN + [CH]=O	68.5
C-C	NCCN[C]=O + N[CH]C=O	65.2

O=Cc1ncns1:

bond	radicals formed	enthalpy of homolysis (kcal/mol)
C-H	O=Cc1n[c]ns1 + [H]	114.4
C-C	[CH]=O + [c]1ncns1	96.4
C-H	O=[C]c1ncns1 + [H]	93.1

CC(C)(C)C(=N)COc1ccccc1:

bond	radicals formed	enthalpy of homolysis (kcal/mol)
C-H	CC(C)(C)C(=N)COc1cc[c]cc1 + [H]	113.7
C-H	CC(C)(C)C(=N)COc1[c]cccc1 + [H]	112.8
C-H	CC(C)(C)C(=N)COc1c[c]ccc1 + [H]	112.6
C-O	CC(C)(C)C(=N)C[O] + [c]1ccccc1	101.9
C-H	[CH2]C(C)(C)C(=N)COc1ccccc1 + [H]	101.9
N-H	CC(C)(C)C(=[N])COc1ccccc1 + [H]	91.0
C-C	C[C](C)C + N=[C]COc1ccccc1	86.9
C-H	CC(C)(C)C(=N)[CH]Oc1ccccc1 + [H]	86.3
C-C	CC(C)(C)[C]=N + [CH2]Oc1ccccc1	84.7
C-C	[CH3] + C[C](C)C(=N)COc1ccccc1	76.7
C-O	[CH2]C(=N)C(C)(C)C + [O]c1ccccc1	58.1

CC1=CC1C(=O)O:

bond	radicals formed	enthalpy of homolysis (kcal/mol)
C-H	CC1=[C]C1C(=O)O + [H]	110.2
C-O	CC1=CC1[C]=O + [OH]	109.0
O-H	CC1=CC1C([O])=O + [H]	108.6
C-C	[CH3] + O=C(O)C1[C]=C1	105.5
C-H	CC1=C[C]1C(=O)O + [H]	97.1
C-C	CC1=C[CH]1 + O=[C]O	95.8
C-H	[CH2]C1=CC1C(=O)O + [H]	89.1

C#CCC(C)(C)N(C)C:

bond	radicals formed	enthalpy of homolysis (kcal/mol)
C-H	[C]#CCC(C)(C)N(C)C + [H]	133.1
C-C	[C]#C + [CH2]C(C)(C)N(C)C	125.2
C-H	C#CCC([CH2])(C)N(C)C + [H]	101.4
C-H	C#CCC(C)(C)N([CH2])C + [H]	91.5
C-H	C#C[CH]C(C)(C)N(C)C + [H]	88.3
C-C	C#CC[C](C)N(C)C + [CH3]	81.0
C-N	C#CCC(C)(C)[N]C + [CH3]	75.4
C-N	C#CC[C](C)C + C[N]C	75.1
C-C	C#C[CH2] + C[C](C)N(C)C	69.5

CC(=O)ON1CC(C(F)(F)F)CC1=O:

bond	radicals formed	enthalpy of homolysis (kcal/mol)
C-F	CC(=O)ON1CC([C](F)F)CC1=O + [F]	127.4
C-H	CC(=O)ON1C[C](C(F)(F)F)CC1=O + [H]	100.0
C-H	[CH2]C(=O)ON1CC(C(F)(F)F)CC1=O + [H]	99.6
C-C	CC(=O)ON1C[CH]CC1=O + F[C](F)F	98.2
C-H	CC(=O)ON1CC(C(F)(F)F)[CH]C1=O + [H]	97.2
C-C	[CH3] + O=[C]ON1CC(C(F)(F)F)CC1=O	96.8
C-H	CC(=O)ON1[CH]C(C(F)(F)F)CC1=O + [H]	95.3
C-O	C[C]=O + [O]N1CC(C(F)(F)F)CC1=O	71.2
N-O	CC([O])=O + O=C1CC(C(F)(F)F)C[N]1	59.9